# Computed conformers (gas phase, atoms numbered as in the SMILES, hydrogens last, machine-learned potential, ±0.004 eV)

## CO[C@@H]1CC[C@H](OCC(=O)O)N1

| conformer | shape | energy above the lowest (eV) |
| --- | --- | --- |
| 1 | C1-O2-C3-C4 -79°; C5-C6-O7-C8 174°; C6-O7-C8-C9 144°; O7-C8-C9-O10 150°; C8-C9-O11-H24 -2°; hydrogen bond O11-H···O2 1.87 Å; hydrogen bond O11-H···O7 2.18 Å | 0.000 |
| 2 | C1-O2-C3-C4 -176°; C5-C6-O7-C8 -170°; C6-O7-C8-C9 -75°; O7-C8-C9-O10 7°; C8-C9-O11-H24 -179° | 0.066 |
| 3 | C1-O2-C3-C4 -84°; C5-C6-O7-C8 -65°; C6-O7-C8-C9 -89°; O7-C8-C9-O10 5°; C8-C9-O11-H24 180°; hydrogen bond N12-H···O10 2.18 Å | 0.084 |
| 4 | C1-O2-C3-C4 61°; C5-C6-O7-C8 -175°; C6-O7-C8-C9 -76°; O7-C8-C9-O10 6°; C8-C9-O11-H24 -180° | 0.110 |
| 5 | C1-O2-C3-C4 -75°; C5-C6-O7-C8 138°; C6-O7-C8-C9 71°; O7-C8-C9-O10 -12°; C8-C9-O11-H24 178°; hydrogen bond N12-H···O10 2.22 Å | 0.170 |

## CO[C@@H]1CC[C@@H](OCS[C@@H]2C[C@@H](O)CC[C@@H](C(N)=O)C2)C1

| conformer | shape | energy above the lowest (eV) |
| --- | --- | --- |
| 1 | C1-O2-C3-C4 -79°; C5-C6-O7-C8 -80°; C6-O7-C8-S9 -177°; O7-C8-S9-C10 -88°; C8-S9-C10-C11 -169°; hydrogen bond N18-H···O7 2.12 Å | 0.000 |
| 2 | C1-O2-C3-C4 -170°; C5-C6-O7-C8 -79°; C6-O7-C8-S9 -72°; O7-C8-S9-C10 -64°; C8-S9-C10-C11 -93° | 0.109 |
| 3 | C1-O2-C3-C4 -80°; C5-C6-O7-C8 -173°; C6-O7-C8-S9 179°; O7-C8-S9-C10 57°; C8-S9-C10-C11 -179° | 0.148 |
| 4 | C1-O2-C3-C4 -78°; C5-C6-O7-C8 -171°; C6-O7-C8-S9 -174°; O7-C8-S9-C10 73°; C8-S9-C10-C11 -80° | 0.187 |
| 5 | C1-O2-C3-C4 -73°; C5-C6-O7-C8 -167°; C6-O7-C8-S9 -178°; O7-C8-S9-C10 84°; C8-S9-C10-C11 -69° | 0.189 |

## CO[C@@H]1CC[C@@H](OCS[C@H]2C[C@@H](O)CC[C@H](C(N)=O)C2)C1

| conformer | shape | energy above the lowest (eV) |
| --- | --- | --- |
| 1 | C1-O2-C3-C4 -165°; C5-C6-O7-C8 -101°; C6-O7-C8-S9 69°; O7-C8-S9-C10 58°; C8-S9-C10-C11 50° | 0.000 |
| 2 | C1-O2-C3-C4 -168°; C5-C6-O7-C8 -70°; C6-O7-C8-S9 -64°; O7-C8-S9-C10 -66°; C8-S9-C10-C11 67° | 0.008 |
| 3 | C1-O2-C3-C4 -173°; C5-C6-O7-C8 -70°; C6-O7-C8-S9 -67°; O7-C8-S9-C10 -71°; C8-S9-C10-C11 63° | 0.029 |
| 4 | C1-O2-C3-C4 -173°; C5-C6-O7-C8 -140°; C6-O7-C8-S9 -72°; O7-C8-S9-C10 -78°; C8-S9-C10-C11 72° | 0.041 |
| 5 | C1-O2-C3-C4 -172°; C5-C6-O7-C8 -68°; C6-O7-C8-S9 -172°; O7-C8-S9-C10 -62°; C8-S9-C10-C11 85° | 0.057 |

## CO[C@@H]1CC[C@@H](OCS[C@H]2C[C@H](O)CC[C@@H](C(N)=O)C2)C1

| conformer | shape | energy above the lowest (eV) |
| --- | --- | --- |
| 1 | C1-O2-C3-C4 -77°; C5-C6-O7-C8 -172°; C6-O7-C8-S9 69°; O7-C8-S9-C10 55°; C8-S9-C10-C11 54° | 0.000 |
| 2 | C1-O2-C3-C4 -173°; C5-C6-O7-C8 -84°; C6-O7-C8-S9 -177°; O7-C8-S9-C10 55°; C8-S9-C10-C11 149° | 0.032 |
| 3 | C1-O2-C3-C4 -172°; C5-C6-O7-C8 -170°; C6-O7-C8-S9 67°; O7-C8-S9-C10 67°; C8-S9-C10-C11 -78° | 0.063 |
| 4 | C1-O2-C3-C4 -73°; C5-C6-O7-C8 -69°; C6-O7-C8-S9 -173°; O7-C8-S9-C10 64°; C8-S9-C10-C11 71° | 0.102 |
| 5 | C1-O2-C3-C4 -76°; C5-C6-O7-C8 -169°; C6-O7-C8-S9 -172°; O7-C8-S9-C10 58°; C8-S9-C10-C11 57° | 0.112 |

## CO[C@@H]1CC[C@@H](OCc2cnco2)C[C@H]1OC

| conformer | shape | energy above the lowest (eV) |
| --- | --- | --- |
| 1 | C1-O2-C3-C4 -145°; C5-C6-O7-C8 -71°; C6-O7-C8-C9 -169°; O7-C8-C9-C10 -109°; C14-C15-O16-C17 -78°; O2 on C3 equatorial; O7 on C6 equatorial; O16 on C15 equatorial | 0.000 |
| 2 | C1-O2-C3-C4 -80°; C5-C6-O7-C8 -173°; C6-O7-C8-C9 164°; O7-C8-C9-C10 -8°; C14-C15-O16-C17 -144°; O2 on C3 equatorial; O7 on C6 equatorial; O16 on C15 equatorial | 0.021 |
| 3 | C1-O2-C3-C4 -68°; C5-C6-O7-C8 -161°; C6-O7-C8-C9 -180°; O7-C8-C9-C10 109°; C14-C15-O16-C17 -71°; O2 on C3 axial; O7 on C6 axial; O16 on C15 axial | 0.050 |
| 4 | C1-O2-C3-C4 -156°; C5-C6-O7-C8 -162°; C6-O7-C8-C9 69°; O7-C8-C9-C10 -113°; C14-C15-O16-C17 -70°; O2 on C3 axial; O7 on C6 axial; O16 on C15 axial | 0.055 |
| 5 | C1-O2-C3-C4 -67°; C5-C6-O7-C8 -175°; C6-O7-C8-C9 73°; O7-C8-C9-C10 23°; C14-C15-O16-C17 -157°; O2 on C3 axial; O7 on C6 axial; O16 on C15 axial | 0.066 |

## CO[C@@H]1CC[C@H](OCc2cnco2)C[C@H]1OC

| conformer | shape | energy above the lowest (eV) |
| --- | --- | --- |
| 1 | C1-O2-C3-C4 -146°; C5-C6-O7-C8 65°; C6-O7-C8-C9 57°; O7-C8-C9-C10 -119°; C14-C15-O16-C17 -83°; O2 on C3 equatorial; O7 on C6 axial; O16 on C15 equatorial | 0.000 |
| 2 | C1-O2-C3-C4 -79°; C5-C6-O7-C8 159°; C6-O7-C8-C9 -72°; O7-C8-C9-C10 111°; C14-C15-O16-C17 -144°; O2 on C3 equatorial; O7 on C6 axial; O16 on C15 equatorial | 0.002 |
| 3 | C1-O2-C3-C4 -144°; C5-C6-O7-C8 98°; C6-O7-C8-C9 -65°; O7-C8-C9-C10 112°; C14-C15-O16-C17 -83°; O2 on C3 equatorial; O7 on C6 axial; O16 on C15 equatorial | 0.017 |
| 4 | C1-O2-C3-C4 -145°; C5-C6-O7-C8 72°; C6-O7-C8-C9 172°; O7-C8-C9-C10 112°; C14-C15-O16-C17 -81°; O2 on C3 equatorial; O7 on C6 axial; O16 on C15 equatorial | 0.020 |
| 5 | C1-O2-C3-C4 -145°; C5-C6-O7-C8 160°; C6-O7-C8-C9 175°; O7-C8-C9-C10 -4°; C14-C15-O16-C17 -83°; O2 on C3 equatorial; O7 on C6 axial; O16 on C15 equatorial | 0.056 |